Geometry of CCOc1n[nH]nc1S(N)(=O)=O, C4H8N4O3S (calculated, gas phase, Å, at the energy minimum):

20
CCOc1n[nH]nc1S(N)(=O)=O
H 2.71 -0.14 0.69
N -0.34 2.31 1.04
H 4.04 -1.47 -0.97
O -2.16 -1.78 0.77
H 2.57 -1.73 -1.92
S -2.36 -0.67 -0.10
O 0.93 -0.52 -0.29
C 2.95 -1.57 -0.92
H -4.02 0.80 -0.28
N 0.74 1.63 0.66
C -1.17 0.54 0.33
O -2.32 -0.81 -1.51
H 2.57 0.56 -0.92
H -0.27 3.23 1.43
N -3.79 -0.01 0.28
H -3.91 0.15 1.27
N -1.50 1.72 0.87
H 2.71 -2.44 -0.31
C 0.23 0.50 0.20
C 2.36 -0.32 -0.32

Rotational constants (GHz): 1.289, 0.621, 0.460